# Conformers (calculated, gas phase, atoms numbered as in the SMILES, hydrogens last, from a machine-learned potential, ±0.004 eV)

## CC(=O)OC[C@](N)(C#N)S(C)(=O)=O

conformer,shape,energy above the lowest (eV)
1,C1-C2-O4-C5 172°; C2-O4-C5-C6 -106°; O4-C5-C6-N7 -56°; C5-C6-N7-H19 58°; C5-C6-S10-C11 59°,0.000
2,C1-C2-O4-C5 -176°; C2-O4-C5-C6 -96°; O4-C5-C6-N7 62°; C5-C6-N7-H19 -78°; C5-C6-S10-C11 174°,0.101
3,C1-C2-O4-C5 -179°; C2-O4-C5-C6 91°; O4-C5-C6-N7 -49°; C5-C6-N7-H19 -171°; C5-C6-S10-C11 -65°,0.111
4,C1-C2-O4-C5 -179°; C2-O4-C5-C6 179°; O4-C5-C6-N7 58°; C5-C6-N7-H19 -61°; C5-C6-S10-C11 171°,0.121
5,C1-C2-O4-C5 176°; C2-O4-C5-C6 -104°; O4-C5-C6-N7 173°; C5-C6-N7-H19 172°; C5-C6-S10-C11 80°,0.151

## O=S(=O)(NCF)c1cccc(-c2ccccc2)c1

conformer,shape,energy above the lowest (eV)
1,O1-S2-N4-C5 -167°; S2-N4-C5-F6 -80°; O1-S2-C7-C8 -14°; C10-C11-C12-C13 -141°,0.000
2,O1-S2-N4-C5 170°; S2-N4-C5-F6 80°; O1-S2-C7-C8 -157°; C10-C11-C12-C13 -37°,0.011
3,O1-S2-N4-C5 39°; S2-N4-C5-F6 80°; O1-S2-C7-C8 -24°; C10-C11-C12-C13 -142°,0.023
4,O1-S2-N4-C5 -3°; S2-N4-C5-F6 81°; O1-S2-C7-C8 24°; C10-C11-C12-C13 -140°,0.104

## COC(=O)OB(O)C(F)(F)c1ncsn1

conformer,shape,energy above the lowest (eV)
1,C1-O2-C3-O4 0°; O2-C3-O5-B6 177°; C3-O5-B6-O7 4°; O5-B6-O7-H19 -2°; O5-B6-C8-F9 -39°; hydrogen bond O7-H···O4 1.89 Å,0.000
2,C1-O2-C3-O4 0°; O2-C3-O5-B6 179°; C3-O5-B6-O7 4°; O5-B6-O7-H19 -3°; O5-B6-C8-F9 -18°; hydrogen bond O7-H···O4 1.89 Å,0.028
3,C1-O2-C3-O4 0°; O2-C3-O5-B6 -179°; C3-O5-B6-O7 1°; O5-B6-O7-H19 -2°; O5-B6-C8-F9 -9°; hydrogen bond O7-H···O4 1.89 Å,0.030
4,C1-O2-C3-O4 0°; O2-C3-O5-B6 -179°; C3-O5-B6-O7 -1°; O5-B6-O7-H19 1°; O5-B6-C8-F9 -79°; hydrogen bond O7-H···O4 1.89 Å,0.082
5,C1-O2-C3-O4 5°; O2-C3-O5-B6 36°; C3-O5-B6-O7 -178°; O5-B6-O7-H19 -176°; O5-B6-C8-F9 -83°,0.205

## CC(C)(C)c1cnccc1F

conformer,shape,energy above the lowest (eV)
1,C1-C2-C5-C6 0°,0.000
2,C1-C2-C5-C6 180°,0.104